Bond lengths and angles of C/N=C(\CN)Cc1ccc(F)cc1 (computed, isolated molecules, atoms numbered as in the SMILES, hydrogens last)

bond,length (Å)
C1-N2,1.455
N2=C3,1.275
C3-C4,1.516
C4-N5,1.458
C3-C6,1.505
C6-C7,1.513
C7:C8,1.394
C8:C9,1.392
C9:C10,1.382
C10-F11,1.344
C10:C12,1.384
C12:C13,1.390
C13:C7,1.396

angle,value (degrees)
C1-N2-C3,117.9
N2-C3-C4,123.3
N2-C3-C6,117.9
C4-C3-C6,118.8
C3-C4-N5,113.2
C3-C6-C7,111.5
C6-C7-C8,121.3
C6-C7-C13,120.1
C8-C7-C13,118.6
C7-C8-C9,121.2
C8-C9-C10,118.4
C9-C10-F11,118.9
C9-C10-C12,122.2
F11-C10-C12,118.9